A distorted molecule, calculated positions (bohr) and forces (hartree/bohr, ±0.00018). Atoms in the order of the SMILES, hydrogens last

C/N=C/C=C/C(N)=O

Energy above the relaxed shape: 0.0122 hartree

Positions:
C1 -6.632 -0.243 0.475
N2 -4.109 -1.148 1.079
C3 -2.296 0.022 0.142
C4 0.359 -0.759 0.652
C5 2.261 0.326 -0.365
C6 4.968 -0.498 0.192
N7 6.801 0.905 -0.996
O8 5.332 -2.179 1.624
H9 -6.542 1.441 -0.854
H10 -7.614 0.304 2.179
H11 -7.726 -1.684 -0.414
H12 -2.476 1.579 -1.108
H13 0.575 -2.393 1.868
H14 2.075 2.004 -1.638
H15 8.601 0.258 -0.779
H16 6.371 2.219 -2.313

Forces:
C1 0.0143 0.0288 -0.0157
N2 -0.0319 -0.0157 0.0150
C3 0.0465 -0.0069 0.0018
C4 -0.0712 -0.0334 0.0253
C5 0.0732 0.0532 -0.0424
C6 -0.0334 0.0386 -0.0280
N7 0.0048 -0.0105 0.0054
O8 0.0211 -0.0340 0.0257
H9 -0.0036 -0.0159 0.0141
H10 -0.0003 0.0015 0.0055
H11 -0.0050 -0.0129 -0.0058
H12 -0.0069 0.0205 -0.0142
H13 0.0027 0.0016 0.0011
H14 -0.0031 -0.0158 0.0111
H15 -0.0102 0.0083 -0.0044
H16 0.0032 -0.0073 0.0054